# Reaction thermochemistry, computed (isolated molecules, 298.15 K, ±0.8 kcal/mol)

{"reaction": "CC(=O)Nc1ccnc(C(N)=O)n1 + O ⇌ CC(=O)O + NC(=O)c1nccc(N)n1", "type": "hydrolysis of the C(=O)-N bond", "reaction_enthalpy_kcal_per_mol": 0.3}
{"reaction": "CC(=O)Nc1ccnc(C(N)=O)n1 + C ⇌ CC + NC(=O)c1nccc(NC=O)n1", "type": "exchange of groups with methane", "reaction_enthalpy_kcal_per_mol": 9.4}
{"reaction": "CC(=O)Nc1ccnc(Cl)n1 + C ⇌ CC + O=CNc1ccnc(Cl)n1", "type": "exchange of groups with methane", "reaction_enthalpy_kcal_per_mol": 9.4}
{"reaction": "CC(=O)Nc1ccnc(Cl)n1 + O[N+](=O)[O-] ⇌ CC(=O)Nc1cc([N+](=O)[O-])nc(Cl)n1 + O", "type": "nitration of the aromatic ring with nitric acid", "reaction_enthalpy_kcal_per_mol": -24.9}